Electron affinities of radicals (calculated, gas phase, 298.15 K, machine-learned potential, ±2 kJ/mol)

| radical | anion | electron affinity (kJ/mol) |
| --- | --- | --- |
| O=CCOC(=O)[C](O)CO | O=CCOC(=O)[C-](O)CO | 185.9 |
| C=CC(C#CC)OCC=C[CH]C(C)=O | C=CC(C#CC)OCC=C[CH-]C(C)=O | 198.5 |
| [CH2]C(=O)CC=CCOC(C#CC)C=C | C=CC(C#CC)OCC=CCC([CH2-])=O | 218.4 |
| [CH2]C(=O)OC[N+](=O)[O-] | [CH2-]C(=O)OC[N+](=O)[O-] | 235.7 |
| O=C1[CH]C(c2ccccc2)CN1[N+](=O)[O-] | O=C1[CH-]C(c2ccccc2)CN1[N+](=O)[O-] | 253.6 |
| O=C[CH]OC(=O)C(O)CO | O=C[CH-]OC(=O)C(O)CO | 263.6 |
| [O]CC(O)C(=O)OCC=O | O=CCOC(=O)C(O)C[O-] | 281.7 |
| [O]C(CO)C(=O)OCC=O | O=CCOC(=O)C([O-])CO | 296.7 |
| C=CCCC([O])(O)c1ccc([N+](=O)[O-])cc1 | C=CCCC([O-])(O)c1ccc([N+](=O)[O-])cc1 | 321.5 |